Computed reaction thermochemistry (gas phase, 298.15 K, machine-learned potential, ±0.04 eV)

reaction	ΔH (eV)
CON=C(C(C)N)n1ncnc1C(=O)OC + ClCl ⇌ CON=C(C(N)CCl)n1ncnc1C(=O)OC + Cl	-1.158
CON=C(C(C)N)n1ncnc1C(=O)OC + O[N+](=O)[O-] ⇌ CON=C(C(C)N)n1nc([N+](=O)[O-])nc1C(=O)OC + O	-0.911
CON=C(C(C)N)n1ncnc1C(=O)OC + ClCl ⇌ CON=C(C(C)N)n1nc(Cl)nc1C(=O)OC + Cl	-1.128
CON=C(C(C)N)n1ncnc1C(=O)OC + ClCl ⇌ CON=C(C(C)N)n1ncnc1C(=O)OCCl + Cl	-1.139
CON=C(C(C)N)n1ncnc1C(=O)OC + O ⇌ CO + CON=C(C(C)N)n1ncnc1C(=O)O	0.237
CON=C(C(C)N)n1ncnc1C(=O)OC + C ⇌ CCN + CON=C(C)n1ncnc1C(=O)OC	0.253
CON=C(C(C)N)n1ncnc1C(=O)OC + [H][H] ⇌ CONC(C(C)N)n1ncnc1C(=O)OC	-0.886